# Bonds broken and formed, computed (isolated molecules, 298.15 K, bond dissociation enthalpies in kJ/mol, machine-learned potential, ±2 kJ/mol)

CCC(C)(C)C(C)C + ClCl → CC(C)C(C)(C)Cl + CCCl
Broken: C-C in CCC(C)(C)C(C)C 350.3, Cl-Cl in ClCl 242.0
Formed: C-Cl in CC(C)C(C)(C)Cl 355.9, C-Cl in CCCl 354.2
ΔH = 592.3 - 710.1 = -117.8 kJ/mol